Reaction thermochemistry, calculated (gas phase, 298.15 K, ±0.03 eV):

reaction	type	heat of reaction (eV)
COc1cc(C)cc(C(F)(F)F)c1 + ClCl (chlorine) = COc1cc(CCl)cc(C(F)(F)F)c1 + Cl (hydrogen chloride)	chlorination of a saturated carbon	-1.144
COc1cc(C)cc(C(F)(F)F)c1 + ClCl (chlorine) = COc1cc(C)c(Cl)c(C(F)(F)F)c1 + Cl (hydrogen chloride)	chlorination of the aromatic ring	-1.142
COc1cc(C)cc(C=O)c1 + NO (hydroxylamine) = COc1cc(C)cc(C=NO)c1 + O (water)	oxime formation	-0.525
COc1cc(C)cc(C=O)c1 + O (water) = COc1cc(C)cc(C(O)O)c1	hydration of the carbonyl group	-0.112
COc1cc(F)cc(SC)c1 + ClCl (chlorine) = COc1cc(F)cc(SCCl)c1 + Cl (hydrogen chloride)	chlorination of a saturated carbon	-1.108
COc1cc(F)cc(SC)c1 + ClCl (chlorine) = COc1cc(F)c(Cl)c(SC)c1 + Cl (hydrogen chloride)	chlorination of the aromatic ring	-1.057
COc1cc(NC(C)=O)cc([N+](=O)[O-])c1 + O (water) = CC(=O)O (acetic acid) + COc1cc(N)cc([N+](=O)[O-])c1	hydrolysis of the C(=O)-N bond	0.042
COc1cc(NC(C)=O)cc([N+](=O)[O-])c1 + ClCl (chlorine) = COc1cc(NC(C)=O)c(Cl)c([N+](=O)[O-])c1 + Cl (hydrogen chloride)	chlorination of the aromatic ring	-0.987